Computed geometry (gas phase, Å, at the energy minimum)

Nc1cc2ccc(O)cc2o1, C8H7NO2:

Rotational constants (GHz): 3.298, 0.726, 0.595

18
Nc1cc2ccc(O)cc2o1
O 1.4455 1.3062 -3.0809
C 1.2091 1.8506 -0.7372
O -0.8245 -1.6215 -0.0539
C -0.1291 -0.4948 -0.4069
H -0.6507 -0.0460 2.8361
H 1.9046 2.1474 -3.0461
H -2.3491 -3.0405 1.1787
C -0.5780 -0.3591 1.8101
H 1.7418 2.7805 -0.8921
C 0.3147 -0.2044 -1.6799
C 0.7447 1.5239 0.5329
H 0.9174 2.1964 1.3609
C 0.9970 0.9989 -1.8250
C 0.0588 0.3251 0.7092
C -1.0763 -1.5031 1.2842
N -1.7152 -2.5994 1.8266
H -2.1633 -2.4006 2.7051
H 0.1528 -0.8596 -2.5217

Fc1nnoc1C[C@H]1CCC[C@H]2OCC[C@H]2OC1, C12H17FN2O3:

Rotational constants (GHz): 1.066, 0.202, 0.182

35
Fc1nnoc1C[C@H]1CCC[C@H]2OCC[C@H]2OC1
O -3.2084 1.1006 -1.4528
F 4.8495 0.4523 0.3793
H -3.2120 -1.5514 -1.1072
C 4.2830 -0.6324 0.8634
H 2.3688 0.9221 -0.5927
C -4.1469 0.3410 -0.7079
C 3.0798 -0.7657 1.4701
H -4.9875 0.1190 -1.3596
C 0.8481 0.1998 0.7517
H -2.0151 0.0369 1.1532
C -1.9391 1.0084 -0.8002
H 0.7289 -1.9476 0.6005
H -1.2516 1.6734 -2.6569
C 0.0699 -1.1088 0.8225
O 2.9712 -2.0653 1.7826
C -0.8776 0.9972 -1.8869
O -0.9810 -1.1967 -0.1154
H -3.8095 -1.4230 0.5592
N 4.9023 -1.8365 0.8057
H -4.5093 0.9152 0.1536
N 4.1612 -2.7075 1.3376
H 0.4225 2.4075 -0.9155
H -0.3249 -1.2479 1.8374
H 1.4681 -0.4436 -1.2150
C 0.5130 1.4691 -1.4726
H -0.8258 0.0017 -2.3298
H 2.4246 1.1785 1.8487
H 1.5900 -0.0607 2.7788
C -2.0164 -0.2607 0.0995
C 1.9841 0.1833 1.7908
C 1.3657 0.4946 -0.6633
C -3.3613 -0.8748 -0.2662
H -1.8114 1.8979 -0.1694
H 1.0653 1.7113 -2.3822
H 0.1819 1.0128 1.0591

Fc1nnoc1C[C@H]1CCC[C@@H]2OCC[C@H]2OC1, C12H17FN2O3:

Rotational constants (GHz): 0.875, 0.216, 0.187

35
Fc1nnoc1C[C@H]1CCC[C@@H]2OCC[C@H]2OC1
H -0.4657 0.2569 -2.3722
H -2.8487 0.7597 1.2386
C 2.0270 -3.5360 1.3888
C -0.2632 -1.0818 -0.2543
C 1.3192 1.4629 -2.4296
C -0.4889 -0.8646 1.2363
C -0.7330 0.5944 1.6143
N 1.7239 -4.8575 1.4409
H 1.6833 0.8922 -3.2798
H 0.0878 2.3969 -0.2917
H -2.5457 2.4977 -0.6853
H 0.4437 2.8464 -3.9041
H 1.6171 -0.8229 1.7112
C 0.9868 -2.8121 1.8644
O 0.0448 -3.7038 2.2046
C 0.6305 2.7772 -2.8353
N 0.5637 -4.9970 1.9150
C 0.2180 0.7471 -1.6685
C -0.5422 1.9272 -1.0610
H -1.3587 -1.4651 1.5213
H -1.1983 -0.9511 -0.7989
H 0.0744 -2.1058 -0.4324
C -1.9380 1.3142 1.0018
H 2.1526 1.6396 -1.7506
H -2.0212 2.2655 1.5312
H -0.8561 0.6315 2.6994
C 0.7266 -1.3638 2.0344
O 0.7336 -0.2061 -0.7691
O -0.6461 2.7950 -2.1790
H 0.1799 1.1536 1.3998
H -2.3634 0.8118 -1.0842
H 0.5778 -1.1542 3.0952
C -1.9195 1.6235 -0.5060
H 1.2115 3.6477 -2.5244
F 3.1864 -3.1194 0.9293

C[C@H](C1CCCC1)[C@H]1NCNC[C@H]1CC(=O)c1ccncc1, C18H27N3O:

Rotational constants (GHz): 0.496, 0.153, 0.131

49
C[C@H](C1CCCC1)[C@H]1NCNC[C@H]1CC(=O)c1ccncc1
C -1.3946 -3.7462 0.6204
H 0.5604 -3.6188 -1.1954
H -1.4806 -1.6238 0.2926
H -3.5131 -3.9989 1.1393
H 0.4932 2.6061 0.8113
H 4.1476 0.6847 0.3532
C -1.0835 -2.1159 2.3365
C 0.7938 -2.5619 -1.0768
H 2.5398 -0.5924 -0.7397
C -0.8423 -2.3285 0.8401
H -2.4117 -4.8266 2.2172
C -1.0204 1.8219 -1.1834
H -1.7176 -3.9119 -0.4060
C -2.4899 -2.6721 2.5435
H -0.9897 -1.0789 2.6579
C -1.5660 3.9774 -2.3046
C 0.7451 3.4092 -2.0848
C -0.5907 3.0799 -1.8749
H -2.6103 3.7524 -2.1457
H 1.8263 -2.4295 -1.3972
C 1.0385 4.6184 -2.7094
H 1.2082 -2.8590 0.9735
H 1.5451 2.7684 -1.7390
C -1.1655 5.1483 -2.9304
H 2.0685 4.9071 -2.8751
N 0.1144 5.4797 -3.1364
H 2.8409 2.6009 0.7438
H 0.1468 -2.0116 -1.7580
O -2.1530 1.7280 -0.7522
H 1.0925 1.5790 2.1165
H -0.3537 -2.7072 2.9000
H -2.7117 -2.8993 3.5849
H -0.6004 -4.4679 0.8280
C 1.1648 -0.7714 0.7620
H 3.2376 0.4696 1.8627
C -2.5478 -3.9160 1.6354
N 2.3663 1.7672 0.4194
H 1.2569 -0.7803 1.8547
C 1.0381 1.6847 1.0225
H -3.2174 -1.9308 2.2092
H -1.9009 5.8593 -3.2834
C 0.6056 -2.1562 0.3860
C 3.1485 0.5828 0.7730
C 0.2962 0.4683 0.4601
N 2.5379 -0.6264 0.2726
H 0.8418 0.7994 -1.6214
H -0.5919 -0.2056 -1.3848
H -0.6473 0.3769 1.0018
C -0.0550 0.6673 -1.0198

C[C@H]1CCCCCC[C@H]1/C=N/c1ccc(F)c([Si](C)(C)C)c1, C19H30FNSi:

Rotational constants (GHz): 0.440, 0.113, 0.100

52
C[C@H]1CCCCCC[C@H]1/C=N/c1ccc(F)c([Si](C)(C)C)c1
H -1.1740 4.0956 1.5457
H 2.4038 -3.8352 4.4412
H -0.2336 3.7975 -3.0139
C 0.5507 2.1751 -1.8038
N -0.9319 -0.9069 -1.5302
H 1.5033 3.7206 -2.9436
C 0.6035 3.6143 -2.3356
H -2.5460 -2.9500 -1.4198
C 0.5567 -3.3205 0.9191
H 1.2020 1.5424 -2.4093
H -1.4356 5.1414 -0.9670
Si 2.0729 -3.5495 2.0074
H 1.1208 -1.4062 0.1123
H 2.6587 -1.1320 2.0851
C -0.8888 3.7102 0.5653
C -0.8346 1.5014 -1.8168
H 0.0125 3.1198 0.7360
C -2.0250 2.3749 -1.3771
C -0.7458 0.2424 -1.0147
H -1.0417 1.1975 -2.8458
C -0.7501 -2.0368 -0.7011
H -2.2788 -4.9877 0.0195
F -0.3064 -5.4021 1.6000
C 0.6598 4.7024 -1.2630
C -1.6990 -3.0571 -0.7576
C -0.4383 -4.2848 0.8464
H 2.3586 -5.9673 1.5799
C -3.3324 1.6499 -1.6905
H 1.5266 4.5032 -0.6247
H 0.8620 5.6543 -1.7596
C -1.5537 -4.1875 0.0341
H -2.9685 3.3778 0.2293
H -3.4415 0.7559 -1.0747
H -2.1163 1.9447 0.7341
H -3.3705 1.3367 -2.7336
H -1.9959 3.2724 -1.9992
C 1.5403 -3.6945 3.7890
H -0.4938 0.3488 0.0485
C 2.9887 -5.0843 1.4747
C -2.0375 2.8217 0.0849
H 3.4966 -1.9397 0.7557
H 4.0584 -2.1497 2.4113
C 0.3682 -2.1849 0.1207
H 3.8836 -5.2311 2.0817
H 0.8713 -4.5440 3.9241
C 3.1669 -2.0511 1.7897
H -0.3640 5.7723 0.2531
H 1.0151 -2.7957 4.1148
C -0.5601 4.8915 -0.3608
H 3.2978 -5.0122 0.4313
H -4.1872 2.2975 -1.4956
H 0.9724 2.1487 -0.7968

C[C@H]1CCCCCC[C@H]1/C=N\c1ccc(F)c([Si](C)(C)C)c1, C19H30FNSi:

Rotational constants (GHz): 0.358, 0.187, 0.170

52
C[C@H]1CCCCCC[C@H]1/C=N\c1ccc(F)c([Si](C)(C)C)c1
C -0.8689 3.1908 -3.9470
C 2.7065 -0.7243 0.9071
H 0.6679 -0.2922 1.0300
H 0.7983 -1.8287 -0.7586
H -1.0654 4.1630 -3.4953
H 0.1581 -0.9704 4.4930
H 1.3868 -4.2360 -0.4477
H -1.7248 -1.2587 -0.4752
H -2.7694 1.0002 -1.1690
H -1.5943 3.0341 -4.7470
C 1.1475 3.5342 0.4941
H 1.0035 -2.6137 2.8110
C -2.6895 1.7932 -1.9147
H 1.8987 -3.8983 1.2011
H -2.6491 -2.2866 0.5885
H 2.7664 -3.1833 -0.1586
H -2.0095 -0.4905 3.7083
H -2.7918 -0.2460 1.5982
H -1.1609 0.2427 1.2818
H -3.4491 1.6159 -2.6781
C -1.3770 -1.0382 3.0077
H 0.3988 0.1693 -3.8974
F -0.6622 4.2368 -0.8180
C 2.0949 2.5663 0.8036
C 0.8252 -2.2677 0.2449
C 0.2749 2.1317 -1.3079
H 2.1162 -1.3333 3.2075
H -1.3155 -0.0213 -4.2561
H -2.9168 2.7402 -1.4243
C 1.2977 -1.1584 1.2077
C -0.5859 -2.7511 0.5734
H -0.5813 -3.2383 1.5519
N 3.0967 0.3969 0.4382
H -1.6127 -2.0955 3.1601
C 1.1712 -1.5405 2.6990
H 3.4982 -1.4287 1.1609
H 2.8021 2.7248 1.6054
H 1.3062 0.2548 -1.5298
C 1.7791 -3.4596 0.2089
C -1.7156 -1.7229 0.5158
H 0.1251 3.2213 -4.3948
H -0.8296 -3.5414 -0.1417
H 0.2686 0.3053 3.3000
C 0.2645 3.2883 -0.5405
C 2.1298 1.3689 0.0911
C -1.7648 -0.6156 1.5821
H -0.6662 -0.6334 -2.7382
C 0.0717 -0.7645 3.4236
C -0.5999 0.1845 -3.4582
H 1.0885 4.4631 1.0421
Si -0.9843 1.8354 -2.6720
C 1.2415 1.1775 -0.9672